# Bond dissociation enthalpy by substituent, computed (isolated molecules, 298.15 K, machine-learned potential, ±1.8 kJ/mol)

| substituent | molecule | product | bond dissociation enthalpy (kJ/mol) |
| --- | --- | --- | --- |
| bromo | NC(CO)CBr | [CH2]C(N)CBr + [OH] | 404 |
| trifluoromethyl | NC(CO)CC(F)(F)F | [CH2]C(N)CC(F)(F)F + [OH] | 406 |
| nitro | NC(CO)C[N+](=O)[O-] | [CH2]C(N)C[N+](=O)[O-] + [OH] | 406 |
| ethyl | CCCC(N)CO | [CH2]C(N)CCC + [OH] | 406 |
| acetamido | CC(=O)NCC(N)CO | [CH2]C(N)CNC(C)=O + [OH] | 406 |